## Geometry and vibrations of C[C@@]1(Cl)C[C@@H](CN)C[C@H](N)[C@@H]1F, C8H16ClFN2, calculated (gas phase, Å, at the energy minimum)

28
C[C@@]1(Cl)C[C@@H](CN)C[C@H](N)[C@@H]1F C8H16ClFN2
C 0.1555 0.8006 -2.7956
C 0.4646 0.2531 -1.4137
Cl 2.2099 0.6318 -1.0960
C -0.3811 0.9297 -0.3403
C -0.1979 0.3259 1.0464
C -1.0606 1.0370 2.0792
N -0.7174 2.4551 2.1611
C -0.5301 -1.1626 1.0062
C 0.3316 -1.9287 0.0057
N 1.6791 -2.1200 0.5215
C 0.2235 -1.2526 -1.3631
F 1.0549 -1.9034 -2.2627
H -0.8962 0.6267 -3.0279
H 0.7692 0.3130 -3.5489
H 0.3462 1.8715 -2.8208
H -0.1670 1.9970 -0.3317
H -1.4317 0.8143 -0.6344
H 0.8484 0.4528 1.3455
H -2.1087 0.9630 1.7779
H -0.9634 0.5084 3.0350
H -1.3424 2.9338 2.7950
H 0.2154 2.5643 2.5388
H -0.3970 -1.6186 1.9875
H -1.5847 -1.2722 0.7313
H -0.0923 -2.9272 -0.1209
H 2.1595 -1.2332 0.5927
H 2.2140 -2.6660 -0.1420
H -0.8013 -1.3933 -1.7257

Frequencies (harmonic, cm-1): 76, 104, 131, 165, 188, 195, 233, 240, 259, 262, 283, 294, 334, 364, 368, 437, 459, 473, 554, 583, 651, 706, 821, 834, 867, 896, 914, 924, 944, 988, 1011, 1038, 1069, 1098, 1099, 1112, 1120, 1147, 1175, 1185, 1209, 1248, 1281, 1290, 1317, 1331, 1338, 1352, 1372, 1394, 1398, 1408, 1416, 1431, 1442, 1477, 1489, 1497, 1504, 1518, 1660, 1678, 2984, 3002, 3011, 3014, 3023, 3042, 3051, 3054, 3091, 3112, 3122, 3148, 3501, 3514, 3589, 3591
Zero-point energy: 6.664 eV
Entropy at 298.15 K (vibrations below 60 cm^-1 counted as 60): 458.9 J/(mol K)
Rotational constants (GHz): 1.099, 0.636, 0.530